Geometry, computed (gas phase, Å, at the energy minimum)

22
C8H12O2
H 1.28 -0.21 -1.09
H 0.35 -0.49 1.96
C 0.03 1.69 0.44
H -1.47 3.17 0.02
H -1.74 0.93 1.24
O 2.54 -0.75 0.47
H 0.22 3.71 -0.22
H -1.43 0.36 -0.37
C -0.48 2.88 -0.32
C -1.41 -2.36 -1.77
H 1.98 -1.82 -1.15
O 1.15 1.67 0.91
H 0.62 -2.56 0.71
C 1.56 -1.07 -0.48
H -2.08 -2.64 -2.54
C -0.95 0.55 0.60
H -0.57 2.62 -1.38
C 0.30 -1.67 0.17
C -0.37 -0.74 1.19
C -0.64 -2.07 -0.88
H 2.28 0.09 0.86
H -1.18 -1.29 1.66

Structure: C#C[C@@H](CO)CCC(C)=O

26
C8H14BrNOS
O -2.41 -3.12 1.19
H 0.89 -1.21 -1.14
C -0.37 0.54 -1.06
H -2.96 -3.88 1.40
C -0.14 -0.96 -0.88
C -0.41 -1.36 0.57
H 0.41 2.97 -2.66
Br 1.47 -3.58 0.55
H -0.16 0.82 -2.10
C -0.26 -2.84 0.77
H 0.89 1.50 2.00
H -1.41 0.79 -0.86
H -1.46 -1.15 0.80
C 0.96 3.45 -1.86
H 1.52 -0.80 1.33
H 0.92 4.53 -2.01
H -0.79 1.19 1.59
H 1.56 1.17 -0.34
N -1.14 -3.71 1.05
H 2.00 3.14 -1.88
C 0.51 1.35 -0.11
H 0.26 -0.84 2.56
H -0.79 -1.52 -1.55
C 0.47 -0.56 1.53
S 0.23 3.13 -0.24
C 0.24 0.94 1.33

Structure: CS[C@H]1CC[C@H](/C(Br)=N\O)CC1

22
C7H12N2O
H -1.11 -0.47 -2.14
H -2.57 0.52 -2.24
C 0.83 0.04 0.01
H 3.27 -1.21 1.69
H 1.84 -2.02 2.28
O 0.04 2.08 0.90
H -0.62 2.76 0.76
H -3.12 0.15 0.12
H 1.36 0.46 1.98
H -1.01 1.23 -2.66
H -1.88 0.45 1.33
N -1.38 1.01 -0.61
N 2.31 -3.10 -0.63
C -1.52 0.54 -1.98
H 0.44 1.81 -1.10
H 0.90 -0.65 -0.83
C 0.01 1.27 -0.25
C 1.43 -0.23 1.16
C -2.05 0.12 0.31
C 2.25 -1.47 1.42
C 2.29 -2.39 0.28
H -1.71 -0.92 0.22

Structure: CN(C)[C@@H](O)/C=C/CC#N

22
C7H12N2O
H 1.79 0.49 1.90
N 0.02 0.24 0.81
H -1.83 -0.18 1.76
C -0.16 -1.39 -1.00
H -0.48 -0.94 -3.01
C -1.41 0.43 0.95
H -0.72 -2.31 -1.07
H 1.29 0.77 -3.07
H -1.91 0.16 0.02
C -0.02 -0.63 -2.09
H 1.45 0.75 -1.31
H 0.52 1.67 2.23
C 0.40 -1.08 0.35
H 1.50 -1.08 0.31
C 0.72 0.62 2.03
C 0.74 0.68 -2.13
H 0.45 -2.10 2.02
O -0.03 -2.15 1.19
N -0.91 2.71 -1.94
C -0.17 1.82 -2.02
H 0.39 0.05 2.91
H -1.61 1.48 1.15

Structure: CN(C)[C@@H](O)/C=C\CC#N

17
C4H6F3NO3
H 0.26 -1.88 0.33
O 1.83 0.73 1.33
H 1.61 -1.39 -0.69
O 1.86 -1.38 2.09
F -2.83 -0.60 -0.69
C -0.04 -0.05 -0.74
O -1.06 0.35 0.26
C 0.84 -1.03 -0.00
H 2.33 -0.93 2.80
F -2.32 1.41 -1.24
C 1.54 -0.43 1.19
N 0.68 1.04 -1.28
H 0.08 1.67 -1.80
H 1.17 1.54 -0.55
F -3.07 0.99 0.74
C -2.29 0.53 -0.22
H -0.57 -0.56 -1.54

Structure: N[C@@H](CC(=O)O)OC(F)(F)F

27
C8H14Cl2N2O
C 2.97 -0.90 1.29
H -2.59 -0.40 1.65
H 3.99 -0.52 1.33
C 2.18 -0.09 0.30
H 0.57 -0.15 -1.99
N 0.91 0.22 0.68
H -0.15 -1.96 -0.48
C -0.36 -0.03 -1.42
N -1.81 -0.42 1.00
Cl -2.58 -2.85 0.53
O 2.66 0.26 -0.77
H 1.26 2.20 -1.17
H -0.44 2.71 -1.18
C 0.35 2.25 -0.59
H 3.02 -1.93 0.93
C -0.08 0.84 -0.19
H -1.20 -1.97 -1.90
H 0.53 2.85 0.30
Cl -3.53 -0.65 -1.08
C -2.10 -1.26 -0.10
H -1.20 1.48 1.54
H 2.54 -0.90 2.29
C -0.91 -1.39 -1.03
H -1.08 0.49 -2.06
C -1.37 0.92 0.62
H -2.13 1.45 0.03
H 0.54 -0.27 1.48

Structure: CC(=O)N[C@@]1(C)CCC(Cl)(Cl)NC1